## Vibrations, calculated (isolated molecules, harmonic)

### NC(=O)Oc1c(C(=O)O)nnc2ncccc12, C9H6N4O4

Frequencies (harmonic, cm-1): 45, 72, 78, 88, 114, 157, 186, 227, 283, 300, 336, 377, 416, 442, 465, 490, 527, 539, 574, 582, 611, 631, 660, 701, 731, 751, 770, 787, 806, 813, 849, 885, 922, 971, 982, 1012, 1039, 1107, 1138, 1146, 1184, 1225, 1274, 1309, 1336, 1339, 1409, 1425, 1428, 1468, 1526, 1580, 1628, 1638, 1655, 1825, 1863, 3172, 3207, 3222, 3586, 3605, 3726
Zero-point energy: 4.293 eV
Entropy at 298.15 K (vibrations below 60 cm^-1 counted as 60): 483.6 J/(mol K)
Rotational constants (GHz): 0.800, 0.411, 0.289

### NC(=O)Oc1cc(F)cc(OC(F)(F)F)c1Cl, C8H4ClF4NO3

Frequencies (harmonic, cm-1): 33, 44, 50, 63, 71, 103, 119, 207, 246, 262, 277, 306, 321, 342, 353, 400, 410, 461, 511, 522, 565, 576, 600, 605, 642, 664, 673, 677, 757, 765, 786, 872, 878, 896, 925, 1030, 1087, 1116, 1130, 1167, 1208, 1216, 1255, 1298, 1311, 1349, 1387, 1475, 1504, 1625, 1645, 1659, 1848, 3231, 3237, 3623, 3755
Zero-point energy: 3.356 eV
Entropy at 298.15 K (vibrations below 60 cm^-1 counted as 60): 525.1 J/(mol K)
Rotational constants (GHz): 0.638, 0.299, 0.221

### NC(=O)Oc1cc([N+](=O)[O-])nnc1C(=O)CO, C7H6N4O6

Frequencies (harmonic, cm-1): 17, 35, 56, 67, 84, 104, 128, 147, 194, 224, 250, 275, 322, 329, 332, 348, 387, 436, 478, 508, 521, 530, 578, 589, 604, 687, 730, 763, 779, 788, 812, 838, 893, 939, 995, 1013, 1023, 1102, 1130, 1139, 1166, 1243, 1257, 1270, 1323, 1355, 1369, 1398, 1440, 1472, 1487, 1590, 1616, 1634, 1639, 1758, 1849, 3014, 3083, 3249, 3624, 3751, 3757
Zero-point energy: 4.123 eV
Entropy at 298.15 K (vibrations below 60 cm^-1 counted as 60): 530.0 J/(mol K)
Rotational constants (GHz): 0.806, 0.309, 0.237

### NC(=O)Oc1ccccc1/N=N/[C@@H]1CCOC[C@H]1O, C12H15N3O4

Frequencies (harmonic, cm-1): 44, 46, 62, 74, 98, 113, 130, 159, 190, 208, 244, 288, 304, 352, 364, 375, 402, 422, 431, 472, 473, 491, 504, 516, 558, 576, 581, 585, 613, 671, 684, 762, 767, 777, 814, 844, 867, 889, 911, 956, 965, 990, 992, 999, 1024, 1051, 1054, 1093, 1122, 1122, 1129, 1139, 1168, 1180, 1184, 1208, 1215, 1248, 1258, 1292, 1297, 1308, 1320, 1332, 1342, 1368, 1379, 1391, 1398, 1415, 1444, 1487, 1491, 1503, 1513, 1521, 1574, 1628, 1641, 1654, 1806, 2984, 2993, 3022, 3037, 3046, 3098, 3114, 3126, 3192, 3204, 3213, 3218, 3609, 3700, 3738
Zero-point energy: 7.449 eV
Entropy at 298.15 K (vibrations below 60 cm^-1 counted as 60): 545.6 J/(mol K)
Rotational constants (GHz): 0.692, 0.238, 0.190